**Calculated reaction thermochemistry (isolated molecules, 298.15 K, ±0.6 kcal/mol)**

| reaction | reaction enthalpy (kcal/mol) |
| --- | --- |
| CC(Cl)CNCS(C)(=O)=O ⇌ C=CCNCS(C)(=O)=O + hydrogen chloride (Cl) | 18.0 |
| CC(O)CNCS(C)(=O)=O ⇌ C=CCNCS(C)(=O)=O + water (O) | 14.0 |
| CS(=O)(=O)CNCCCCl ⇌ C=CCNCS(C)(=O)=O + hydrogen chloride (Cl) | 15.5 |
| CCCNCS(C)(=O)=O ⇌ C=CCNCS(C)(=O)=O + hydrogen ([H][H]) | 30.3 |